Conformers, calculated (isolated molecules, atoms numbered as in the SMILES, hydrogens last, ±0.4 kJ/mol)

CNc1nncc2c1C[C@@](O)(/N=C\c1ncno1)CC2

conformer  shape                                                                                                               ΔE (kJ/mol)
1          C1-N2-C3-N4 11°; C9-C10-O11-H28 -169°; C9-C10-N12-C13 -159°; N12-C13-C14-N15 -5°; hydrogen bond O11-H···N15 1.88 Å  0.00
2          C1-N2-C3-N4 -12°; C9-C10-O11-H28 49°; C9-C10-N12-C13 -87°; N12-C13-C14-N15 10°; hydrogen bond O11-H···N15 1.89 Å    0.32
3          C1-N2-C3-N4 10°; C9-C10-O11-H28 -157°; C9-C10-N12-C13 -142°; N12-C13-C14-N15 146°                                   12.13
4          C1-N2-C3-N4 -10°; C9-C10-O11-H28 -167°; C9-C10-N12-C13 -94°; N12-C13-C14-N15 -120°                                  13.13
5          C1-N2-C3-N4 -12°; C9-C10-O11-H28 157°; C9-C10-N12-C13 59°; N12-C13-C14-N15 8°                                       15.57

CO[C@@H]1CC[C@@]2(C)OC[C@H](OCS(C)(=O)=O)[C@@H]2C1

conformer  shape                                                                                                                                                                ΔE (kJ/mol)
1          C1-O2-C3-C4 -167°; C9-C10-O11-C12 104°; C10-O11-C12-S13 87°; O11-C12-S13-C14 60°; O2 on C3 equatorial; C7 on C6 axial; O8 on C6 equatorial; C10 on C17 equatorial    0.00
2          C1-O2-C3-C4 -166°; C9-C10-O11-C12 99°; C10-O11-C12-S13 87°; O11-C12-S13-C14 61°; O2 on C3 equatorial; C7 on C6 axial; O8 on C6 equatorial; C10 on C17 equatorial     0.15
3          C1-O2-C3-C4 -166°; C9-C10-O11-C12 117°; C10-O11-C12-S13 -80°; O11-C12-S13-C14 -62°; O2 on C3 equatorial; C7 on C6 axial; O8 on C6 equatorial; C10 on C17 equatorial  2.05
4          C1-O2-C3-C4 74°; C9-C10-O11-C12 117°; C10-O11-C12-S13 -80°; O11-C12-S13-C14 -62°; O2 on C3 equatorial; C7 on C6 axial; O8 on C6 equatorial; C10 on C17 equatorial    11.08